**Conformers (computed, gas phase, atoms numbered as in the SMILES, hydrogens last, ±0.4 kJ/mol)**

**CS[C@@H]1C[C@H](CCC2CC2)C[C@H]1C**

conformer: shape | relative energy (kJ/mol)
- 1: C1-S2-C3-C4 -68°; C4-C5-C6-C7 177°; C5-C6-C7-C8 -179°; C6-C7-C8-C9 -83° | 0.0
- 2: C1-S2-C3-C4 -67°; C4-C5-C6-C7 62°; C5-C6-C7-C8 178°; C6-C7-C8-C9 155° | 0.2
- 3: C1-S2-C3-C4 -67°; C4-C5-C6-C7 62°; C5-C6-C7-C8 178°; C6-C7-C8-C9 -154° | 0.5
- 4: C1-S2-C3-C4 -68°; C4-C5-C6-C7 -180°; C5-C6-C7-C8 -63°; C6-C7-C8-C9 -79° | 1.2
- 5: C1-S2-C3-C4 -68°; C4-C5-C6-C7 65°; C5-C6-C7-C8 64°; C6-C7-C8-C9 -93° | 1.4

**CS[C@@H]1C[C@@H](CCCC2CCCC2)S[C@@]23SCC[C@H]2CCN[C@@H]13**

- 1: C1-S2-C3-C4 56°; C4-C5-C6-C7 179°; C5-C6-C7-C8 60°; C6-C7-C8-C9 180°; C7-C8-C9-C10 -179° | 0.0
- 2: C1-S2-C3-C4 -74°; C4-C5-C6-C7 -73°; C5-C6-C7-C8 -180°; C6-C7-C8-C9 -179°; C7-C8-C9-C10 -63° | 3.3
- 3: C1-S2-C3-C4 57°; C4-C5-C6-C7 -61°; C5-C6-C7-C8 -56°; C6-C7-C8-C9 -176°; C7-C8-C9-C10 -180° | 3.8
- 4: C1-S2-C3-C4 -75°; C4-C5-C6-C7 54°; C5-C6-C7-C8 177°; C6-C7-C8-C9 179°; C7-C8-C9-C10 -180° | 3.9
- 5: C1-S2-C3-C4 -74°; C4-C5-C6-C7 57°; C5-C6-C7-C8 179°; C6-C7-C8-C9 64°; C7-C8-C9-C10 58° | 4.4

**CS[C@@H]1C[C@@H](CCCC2CCCC2)S[C@]23SCC[C@H]2CCN[C@@H]13**

- 1: C1-S2-C3-C4 -156°; C4-C5-C6-C7 -179°; C5-C6-C7-C8 177°; C6-C7-C8-C9 -179°; C7-C8-C9-C10 178° | 0.0
- 2: C1-S2-C3-C4 -164°; C4-C5-C6-C7 -64°; C5-C6-C7-C8 -56°; C6-C7-C8-C9 -175°; C7-C8-C9-C10 179° | 0.2
- 3: C1-S2-C3-C4 -75°; C4-C5-C6-C7 -180°; C5-C6-C7-C8 174°; C6-C7-C8-C9 175°; C7-C8-C9-C10 62° | 1.4
- 4: C1-S2-C3-C4 -73°; C4-C5-C6-C7 -177°; C5-C6-C7-C8 179°; C6-C7-C8-C9 180°; C7-C8-C9-C10 65° | 1.4
- 5: C1-S2-C3-C4 -73°; C4-C5-C6-C7 180°; C5-C6-C7-C8 177°; C6-C7-C8-C9 -63°; C7-C8-C9-C10 -175° | 3.0

**CS[C@H]1C[C@@H](CCO)C1**

- 1: C1-S2-C3-C4 -176°; C4-C5-C6-C7 -67°; C5-C6-C7-O8 -62°; C6-C7-O8-H21 179° | 0.0
- 2: C1-S2-C3-C4 -176°; C4-C5-C6-C7 172°; C5-C6-C7-O8 62°; C6-C7-O8-H21 180° | 0.1
- 3: C1-S2-C3-C4 -57°; C4-C5-C6-C7 171°; C5-C6-C7-O8 63°; C6-C7-O8-H21 180° | 1.2
- 4: C1-S2-C3-C4 72°; C4-C5-C6-C7 -68°; C5-C6-C7-O8 179°; C6-C7-O8-H21 -179° | 2.5
- 5: C1-S2-C3-C4 72°; C4-C5-C6-C7 -67°; C5-C6-C7-O8 -179°; C6-C7-O8-H21 -62° | 2.6

**CS[C@@H]1C[C@@H](CCO/C=N/O)NCC[C@@H]1NCc1cn(C)cc1S**

- 1: C1-S2-C3-C4 -53°; C4-C5-C6-C7 -55°; C5-C6-C7-O8 -45°; C6-C7-O8-C9 -72°; C7-O8-C9-N10 -1° | 0.0
- 2: C1-S2-C3-C4 -69°; C4-C5-C6-C7 -83°; C5-C6-C7-O8 70°; C6-C7-O8-C9 180°; C7-O8-C9-N10 0° | 2.6
- 3: C1-S2-C3-C4 -74°; C4-C5-C6-C7 -179°; C5-C6-C7-O8 174°; C6-C7-O8-C9 178°; C7-O8-C9-N10 0° | 5.9
- 4: C1-S2-C3-C4 40°; C4-C5-C6-C7 -163°; C5-C6-C7-O8 -71°; C6-C7-O8-C9 179°; C7-O8-C9-N10 0° | 7.1
- 5: C1-S2-C3-C4 -73°; C4-C5-C6-C7 -169°; C5-C6-C7-O8 67°; C6-C7-O8-C9 -164°; C7-O8-C9-N10 -162° | 11.6

**CS[C@@H]1C[C@@H](CCO/C=N\O)NCC[C@H]1NCc1cn(C)cc1S**

- 1: C1-S2-C3-C4 65°; C4-C5-C6-C7 -160°; C5-C6-C7-O8 -58°; C6-C7-O8-C9 -73°; C7-O8-C9-N10 173° | 0.0
- 2: C1-S2-C3-C4 -169°; C4-C5-C6-C7 -164°; C5-C6-C7-O8 179°; C6-C7-O8-C9 -179°; C7-O8-C9-N10 180° | 3.9
- 3: C1-S2-C3-C4 -71°; C4-C5-C6-C7 -153°; C5-C6-C7-O8 64°; C6-C7-O8-C9 71°; C7-O8-C9-N10 -139° | 13.3
- 4: C1-S2-C3-C4 -170°; C4-C5-C6-C7 -55°; C5-C6-C7-O8 -53°; C6-C7-O8-C9 -76°; C7-O8-C9-N10 170° | 15.2
- 5: C1-S2-C3-C4 72°; C4-C5-C6-C7 72°; C5-C6-C7-O8 -179°; C6-C7-O8-C9 64°; C7-O8-C9-N10 24° | 16.3